**Computed reaction thermochemistry (isolated molecules, 298.15 K, ±2 kJ/mol)**

reaction: type, reaction enthalpy (kJ/mol), ΔG (kJ/mol)
C#CCC(Br)CCC=C = C#CCCC(Br)CC#C + [H][H]: reverse of the hydrogenation of the C#C bond to C=C, 168.0, 131.0
C#CCCC(Cl)CC#C + Br = C#CCCC(Br)CC#C + Cl: reverse of the exchange of bromine for chlorine, -7.6, -7.2
C=NO + CCF = ON=CCF + C: reverse of the exchange of groups with methane, -14.8, -8.2
ON=CC(F)Cl + Cl = ON=CCF + ClCl: reverse of the chlorination of a saturated carbon, 123.1, 120.6